## Computed bond lengths and angles of C#Cc1cccc(/C=C\C(=O)O)c1 (gas phase, atoms numbered as in the SMILES, hydrogens last)

| bond | length (Å) |
| --- | --- |
| C1#C2 | 1.207 |
| C2-C3 | 1.431 |
| C3:C4 | 1.398 |
| C4:C5 | 1.388 |
| C5:C6 | 1.389 |
| C6:C7 | 1.399 |
| C7-C8 | 1.468 |
| C8=C9 | 1.345 |
| C9-C10 | 1.474 |
| C10=O11 | 1.206 |
| C10-O12 | 1.353 |
| C7:C13 | 1.398 |
| C13:C3 | 1.395 |

| angle | value (degrees) |
| --- | --- |
| C1-C2-C3 | 179.9 |
| C2-C3-C4 | 120.6 |
| C2-C3-C13 | 120.2 |
| C4-C3-C13 | 119.2 |
| C3-C4-C5 | 119.8 |
| C4-C5-C6 | 120.9 |
| C5-C6-C7 | 120.1 |
| C6-C7-C8 | 124.9 |
| C6-C7-C13 | 118.7 |
| C8-C7-C13 | 116.3 |
| C7-C8-C9 | 133.3 |
| C8-C9-C10 | 128.8 |
| C9-C10-O11 | 128.5 |
| C9-C10-O12 | 109.7 |